**Computed reaction enthalpies from bond strengths (isolated molecules, 298.15 K, bond dissociation enthalpies in kJ/mol, ±2 kJ/mol)**

CC(C)(C)CNC(=O)C(N)CN + hydrogen sulfide, S → methanethiol, CS + CC(C)CNC(=O)C(N)CN; broken C-C in CC(C)(C)CNC(=O)C(N)CN 368, S-H in hydrogen sulfide, S 380; formed C-S in methanethiol, CS 311, C-H in CC(C)CNC(=O)C(N)CN 408; ΔH 748 - 719 = 29 kJ/mol